## Calculated enthalpies of isomers (isolated molecules, 298.15 K)

### C15H24N2O4Si (±1.3 kJ/mol)

{"isomer": "CO[C@@H]1C[C@@H](NCC(=O)[Si](C)(C)C)O[C@@H]1/C=C/c1cocn1", "enthalpy_above_the_lowest_of_these_kj_per_mol": 0}
{"isomer": "CO[C@@H]1C[C@@H](NCC(=O)[Si](C)(C)C)O[C@@H]1/C=C\\c1cocn1", "enthalpy_above_the_lowest_of_these_kj_per_mol": 12}
{"isomer": "CO[C@@H]1C[C@@H](NCC(=O)[Si](C)(C)C)O[C@H]1/C=C/c1cocn1", "enthalpy_above_the_lowest_of_these_kj_per_mol": 3}
{"isomer": "CO[C@@H]1C[C@H](NCC(=O)[Si](C)(C)C)O[C@@H]1/C=C\\c1cocn1", "enthalpy_above_the_lowest_of_these_kj_per_mol": 9}

### C18H24N4O (±4 kJ/mol)

{"isomer": "CC(C)c1cnc2cc(/C=C/[C@@]3(CO)CCCNC3)ncc2n1", "enthalpy_above_the_lowest_of_these_kj_per_mol": 0}
{"isomer": "C(#C[C@@H]1CNC[C@@H]2OCNC[C@H]2C1)[C@@H]1CCc2cncnc2C1", "enthalpy_above_the_lowest_of_these_kj_per_mol": 141}

### C7H11F3O (±0.9 kJ/mol)

{"isomer": "CO[C@@H]1CC[C@H](C(F)(F)F)C1", "enthalpy_above_the_lowest_of_these_kj_per_mol": 3}
{"isomer": "CO[C@@H]1CC[C@@H](C(F)(F)F)C1", "enthalpy_above_the_lowest_of_these_kj_per_mol": 0}

### C7H10O4 (±2 kJ/mol)

{"isomer": "CC(=O)O[C@@H]1C[C@@H](C)C(=O)O1", "enthalpy_above_the_lowest_of_these_kj_per_mol": 0}
{"isomer": "CC(=O)O/C=C(/C)CC(=O)O", "enthalpy_above_the_lowest_of_these_kj_per_mol": 43}
{"isomer": "CC(=O)OCC(=O)/C=C/CO", "enthalpy_above_the_lowest_of_these_kj_per_mol": 144}
{"isomer": "C#CCCC(O)(O)C(=O)OC", "enthalpy_above_the_lowest_of_these_kj_per_mol": 229}
{"isomer": "COC[C@@H](O)/C=C/C(=O)C=O", "enthalpy_above_the_lowest_of_these_kj_per_mol": 261}
{"isomer": "CC(=O)C[C@@H](O)/C=C/C(=O)O", "enthalpy_above_the_lowest_of_these_kj_per_mol": 78}
{"isomer": "O=C(O)[C@@H]1C[C@@H](O)CCC1=O", "enthalpy_above_the_lowest_of_these_kj_per_mol": 21}
{"isomer": "COCCC(=C=O)CC(=O)O", "enthalpy_above_the_lowest_of_these_kj_per_mol": 172}
{"isomer": "C=C(C)CC(=O)OOC(C)=O", "enthalpy_above_the_lowest_of_these_kj_per_mol": 307}
{"isomer": "COC(=O)CC(=O)CC(C)=O", "enthalpy_above_the_lowest_of_these_kj_per_mol": 78}
{"isomer": "C=CCOC(=O)COC(C)=O", "enthalpy_above_the_lowest_of_these_kj_per_mol": 109}
{"isomer": "CC(=O)[C@@H](C=O)CCC(=O)O", "enthalpy_above_the_lowest_of_these_kj_per_mol": 55}

### C11H18N2OSi (±3 kJ/mol)

{"isomer": "Cc1c(C=O)cc([Si](C)(C)C)cc1NN", "enthalpy_above_the_lowest_of_these_kj_per_mol": 146}
{"isomer": "C[Si](C)(C)CC(=O)NCc1ccncc1", "enthalpy_above_the_lowest_of_these_kj_per_mol": 0}
{"isomer": "C[Si](C)(C)CC(=N)OCc1ccncc1", "enthalpy_above_the_lowest_of_these_kj_per_mol": 71}

### C11H7BrO (±2 kJ/mol)

{"isomer": "O=Cc1ccc2cccc(Br)c2c1", "enthalpy_above_the_lowest_of_these_kj_per_mol": 0}
{"isomer": "C#Cc1cc(CO)cc(Br)c1C#C", "enthalpy_above_the_lowest_of_these_kj_per_mol": 361}

### C14H16N2O2 (±1.2 kJ/mol)

{"isomer": "c1cc(N[C@@]23CN[C@@H]2CCCO3)c2cocc2c1", "enthalpy_above_the_lowest_of_these_kj_per_mol": 0}
{"isomer": "c1cc(N[C@@]23CN[C@H]2CCCO3)c2cocc2c1", "enthalpy_above_the_lowest_of_these_kj_per_mol": 51}

### C10H8N4O3 (±3 kJ/mol)

{"isomer": "COC(=O)c1cc(N)c(O)c2c1ncn2C#N", "enthalpy_above_the_lowest_of_these_kj_per_mol": 134}
{"isomer": "O=C(O)c1ccccc1NC(=O)n1cncn1", "enthalpy_above_the_lowest_of_these_kj_per_mol": 0}